# Reaction thermochemistry (calculated, isolated molecules, 298.15 K, machine-learned potential, ±0.8 kcal/mol)

reaction	heat of reaction (kcal/mol)
COCC=NC(=O)CCOC + ClCl → COCCC(=O)N=CCOCCl + Cl	-32.2
COCC=NC(=O)CCOC + C → CCCOC + COCC=NC=O	10.6
COCC=NC(=O)CCOC + C → CCC(=O)N=CCOC + COC	5.5
COCC=NC(=O)CCOC + [H][H] → COCCNC(=O)CCOC	-37.0
CC(=O)C(=O)Cc1ccc(C#N)cc1 + C → CC(=O)C=O + CCc1ccc(C#N)cc1	9.7
CC(=O)C(=O)Cc1ccc(C#N)cc1 + C#N → CC(O)(C#N)C(=O)Cc1ccc(C#N)cc1	-12.1
CC(=O)C(=O)Cc1ccc(C#N)cc1 + CO → COC(O)(Cc1ccc(C#N)cc1)C(C)=O	-12.6
CC(=O)C(=O)Cc1ccc(C#N)cc1 + CN → CN=C(Cc1ccc(C#N)cc1)C(C)=O + O	-4.8